**Calculated electron affinities of radicals (isolated molecules, 298.15 K, ±2 kJ/mol)**

radical,anion,electron affinity (kJ/mol)
[NH]c1cc(Br)cc(Cc2ccccc2)c1,[NH-]c1cc(Br)cc(Cc2ccccc2)c1,203.3
[NH]c1cc(C2CC2)cc(C(F)(F)F)c1,[NH-]c1cc(C2CC2)cc(C(F)(F)F)c1,202.0